**Molecules in contact (calculated, isolated molecules, best geometry found, against the relaxed molecules far apart, ±0.004 eV)**

pair	binding energy (eV)	closest contact
FC[C@@H]1CN1 with c1ccncc1 (pyridine)	0.268	H···N 2.16 Å
[SH-] (hydrosulfide) with N#Cc1ccccc1 (benzonitrile)	0.640	S···H 2.74 Å
OC(O)([SiH3])CS with CC#N (acetonitrile)	0.317	H···N 2.04 Å
CC(C)CO[SiH3] with CSC (dimethyl sulfide)	0.181	O···H 2.51 Å
CC#CC(C)=O with C=C (ethylene)	0.116	O···H 2.64 Å
c1ccncc1 (pyridine) with CP (methylphosphine)	0.142	N···H 2.70 Å

22
FC[C@@H]1CN1 and c1ccncc1, binding energy 0.268 eV
F -1.45 2.01 -1.29
C -2.18 1.32 -0.33
C -2.79 0.09 -0.91
C -2.92 -1.09 -0.03
N -1.95 -1.09 -1.13
H -1.49 1.06 0.48
H -2.94 2.01 0.04
H -3.53 0.26 -1.68
H -2.54 -1.01 0.98
H -3.76 -1.76 -0.15
H -1.02 -0.91 -0.75
C 3.56 0.16 0.66
C 2.99 -1.02 1.10
C 1.65 -1.26 0.82
N 0.87 -0.40 0.14
C 1.44 0.73 -0.29
C 2.77 1.06 -0.05
H 4.60 0.38 0.86
H 3.56 -1.76 1.65
H 1.17 -2.17 1.14
H 0.80 1.40 -0.84
H 3.17 1.99 -0.42

15
[SH-] and N#Cc1ccccc1, binding energy 0.640 eV
S -3.02 2.35 2.01
H -2.68 3.52 1.44
N 3.72 -2.03 -0.53
C 2.68 -1.53 -0.44
C 1.39 -0.91 -0.34
C 0.45 -1.09 -1.36
C -0.79 -0.49 -1.26
C -1.11 0.29 -0.15
C -0.17 0.48 0.87
C 1.08 -0.12 0.78
H 0.71 -1.70 -2.21
H -1.52 -0.64 -2.04
H -2.07 0.78 -0.03
H -0.47 1.10 1.70
H 1.81 0.01 1.56

20
OC(O)([SiH3])CS and CC#N, binding energy 0.317 eV
O -0.05 -1.02 0.12
C 0.35 0.07 0.93
O 1.49 0.72 0.40
Si -1.15 1.23 1.03
C 0.77 -0.41 2.31
S 2.04 -1.71 2.24
H 0.62 -1.72 0.26
H 1.31 0.96 -0.52
H -1.53 1.66 -0.33
H -0.79 2.41 1.84
H -2.28 0.53 1.66
H -0.08 -0.87 2.82
H 1.14 0.43 2.90
H 2.95 -0.96 1.60
C -1.16 -0.55 -2.98
C -0.11 0.42 -2.71
N 0.72 1.18 -2.46
H -1.28 -1.16 -2.09
H -2.09 -0.03 -3.20
H -0.88 -1.17 -3.82